**Enthalpies of homolysis, computed (isolated molecules, 298.15 K, from a machine-learned potential, ±0.6 kcal/mol)**

**COCOC(=O)NCCc1ccccc1**

bond: radicals formed, enthalpy of homolysis (kcal/mol)
- C-C: [CH2]NC(=O)OCOC + [CH2]c1ccccc1 (benzyl radical), 71.6
- C-O: [CH3] (methyl radical) + [O]COC(=O)NCCc1ccccc1, 81.1
- C-O: C[O] (methoxy radical) + [CH2]OC(=O)NCCc1ccccc1, 88.1
- C-O: [CH2]OC + [O]C(=O)NCCc1ccccc1, 89.0
- C-H: COCOC(=O)NC[CH]c1ccccc1 + [H] (hydrogen atom), 89.3
- C-H: COCOC(=O)N[CH]Cc1ccccc1 + [H] (hydrogen atom), 92.8
- C-O: COC[O] + O=[C]NCCc1ccccc1, 95.7
- C-H: [CH2]OCOC(=O)NCCc1ccccc1 + [H] (hydrogen atom), 96.8
- C-N: COCOC([NH])=O + [CH2]Cc1ccccc1, 97.7
- C-H: CO[CH]OC(=O)NCCc1ccccc1 + [H] (hydrogen atom), 97.7
- C-N: COCO[C]=O + [NH]CCc1ccccc1, 101.2
- C-C: [CH2]CNC(=O)OCOC + [c]1ccccc1 (phenyl radical), 103.7
- N-H: COCOC(=O)[N]CCc1ccccc1 + [H] (hydrogen atom), 108.3
- C-H: COCOC(=O)NCCc1[c]cccc1 + [H] (hydrogen atom), 111.1
- C-H: COCOC(=O)NCCc1cc[c]cc1 + [H] (hydrogen atom), 112.0
- C-H: COCOC(=O)NCCc1c[c]ccc1 + [H] (hydrogen atom), 112.3

**N#CC(N)Cc1ccncc1**

- C-C: N#C[CH]N + [CH2]c1ccncc1, 63.3
- C-N: N#C[CH]Cc1ccncc1 + [NH2] (amino radical), 79.5
- C-H: N#C[C](N)Cc1ccncc1 + [H] (hydrogen atom), 83.2
- C-H: N#CC(N)[CH]c1ccncc1 + [H] (hydrogen atom), 92.9
- N-H: N#CC([NH])Cc1ccncc1 + [H] (hydrogen atom), 103.7
- C-C: [CH2]C(N)C#N + [c]1ccncc1, 104.5
- C-H: N#CC(N)Cc1c[c]ncc1 + [H] (hydrogen atom), 107.7
- C-C: [C]#N + N[CH]Cc1ccncc1, 111.9
- C-H: N#CC(N)Cc1[c]cncc1 + [H] (hydrogen atom), 113.5